Conformers of C#Cc1ccc(C2CC2)nn1 (calculated, isolated molecules, atoms numbered as in the SMILES, hydrogens last, ±0.1 kcal/mol)

conformer,shape,relative energy (kcal/mol)
1,C5-C6-C7-C8 146°,0.00
2,C5-C6-C7-C8 -35°,1.33